# Computed reaction enthalpies from bond strengths (gas phase, 298.15 K, bond dissociation enthalpies in kJ/mol, from a machine-learned potential, ±2 kJ/mol)

ON=CCC1CC1 + bromine (BrBr) -> ON=CBr + BrCC1CC1; broken C-C in ON=CCC1CC1 394, Br-Br in bromine (BrBr) 192; formed C-Br in ON=CBr 315, C-Br in BrCC1CC1 288; ΔH 586 - 603 = -17 kJ/mol